Computed geometry (isolated molecules, Å, at the energy minimum)

FCCC[C@@H](S)Br, C4H8BrFS

15
C4H8BrFS
F 0.9200 -0.1340 2.2130
C -0.8312 0.1484 -0.0425
C 1.3923 0.5723 1.1092
C 0.2342 1.1688 0.3475
C -0.3150 -1.0822 -0.7667
H -2.4076 -1.4424 -1.7604
H 1.9637 -0.1259 0.4974
H 0.4206 -1.6168 -0.1714
H 0.6376 1.6566 -0.5410
Br 0.6683 -0.5569 -2.3895
H -1.3326 -0.2152 0.8555
H -0.2370 1.9395 0.9582
H -1.5867 0.6307 -0.6646
S -1.5903 -2.2887 -1.1221
H 2.0637 1.3460 1.4774

Rotational constants (GHz): 1.636, 0.914, 0.663

Fc1ccc([C@@H](Br)CCC(F)(F)F)cc1, C10H9BrF4

24
C10H9BrF4
H 1.3499 -0.0363 -1.2796
C -0.3130 1.9080 -1.3796
H -0.5222 -1.4271 -0.3504
H -1.4877 3.4951 -2.2658
C -1.8709 3.2493 -0.1798
H -0.4236 1.0253 1.8867
F -0.3675 -3.9962 -0.3358
F -2.7720 4.2424 -0.1576
H -2.1024 2.8553 1.9080
H 0.1049 -1.1592 1.2691
C 1.3454 -2.4189 0.0391
C -0.6630 1.5473 0.9704
F 1.5605 -4.7459 0.2663
F 0.3033 -3.7332 1.6944
C -1.5957 2.5732 0.9975
H 2.2353 -2.2984 0.6540
H 0.1893 1.6543 -2.3036
C 0.9641 0.0705 -0.2681
H 1.6616 -2.5066 -1.0005
C -0.0156 1.2017 -0.2174
C 0.7088 -3.7260 0.4176
Br 2.5662 0.5349 0.7858
C -1.2472 2.9393 -1.3721
C 0.3915 -1.2488 0.2216

Rotational constants (GHz): 0.655, 0.211, 0.176

Fc1ccc([C@@H](Br)CCC2CCC2)cc1, C13H16BrF

31
C13H16BrF
H 0.4440 -1.4046 -1.9520
H -0.1850 1.5933 3.1957
H -2.5416 -0.7936 -1.7823
H -2.0536 -0.2941 0.6140
C -1.0915 -2.8638 -2.5008
H -1.0245 -3.0019 -0.3186
H -0.5595 -0.7998 -3.2877
H -1.3889 2.1208 1.3130
Br -0.4479 3.9161 -0.0882
C -1.0123 1.1690 -0.5825
C 3.0165 0.8538 2.4879
C -1.2583 -0.2691 -0.1375
H 3.9432 0.9201 0.5634
H -2.6946 -3.1170 -0.9103
C 1.8813 1.0358 3.2520
H -0.3585 -0.6668 0.3401
H -0.3707 -3.6660 -2.6381
C -0.5546 -1.4197 -2.3935
C 0.6866 1.6643 1.2390
C -0.5943 2.0623 0.5729
C -1.6249 -1.1543 -1.3082
H -1.9172 1.5793 -1.0334
H 1.9156 0.8608 4.3166
C 0.7146 1.4451 2.6131
F 4.1495 0.4596 3.0902
H 1.8559 1.6610 -0.5644
C 3.0293 1.0675 1.1191
H -0.2390 1.1900 -1.3532
C 1.8566 1.4746 0.5009
H -1.8607 -2.9404 -3.2676
C -1.7155 -2.6823 -1.0997

Rotational constants (GHz): 0.409, 0.294, 0.191

Fc1ccc(CC[C@@H](Br)Cc2ccccc2)cc1, C16H16BrF

34
C16H16BrF
C 2.4415 2.7407 0.8547
C -0.6320 -0.2380 -3.6428
H -2.6942 -0.7773 -3.7591
C 1.1986 2.8542 0.2392
H -0.1689 -2.2175 2.0777
C -0.4439 -2.5471 -0.0463
H -1.7981 1.1612 2.4849
H -2.5863 -2.1448 -1.6778
H -0.8551 2.2440 0.2511
H 0.3759 -3.2665 -0.0856
H 0.7260 -1.1109 1.0429
H 3.5457 1.8317 2.4549
H -0.7063 0.0433 3.2932
H 1.0775 3.4924 -0.6248
C -1.7736 -0.8798 -3.2042
H 1.5616 -1.1825 -1.2767
H -1.3654 -3.1150 0.0833
H 1.4422 0.1831 -3.3471
H -1.5198 -0.1045 0.3559
C -0.5052 -1.7696 -1.3347
C 0.2430 1.3167 1.8481
C -1.6989 -1.6444 -2.0427
F -0.6914 0.5067 -4.7609
C 0.1091 2.1487 0.7349
C -1.2947 -0.5636 1.3164
H 1.6084 0.5725 3.3233
C 2.5846 1.9216 1.9684
C 0.5730 -0.3346 -2.9695
C 0.6251 -1.1039 -1.8142
C -0.9355 0.5119 2.3350
Br -2.9948 -1.3997 1.8353
C 1.4913 1.2134 2.4585
H 3.2902 3.2878 0.4697
C -0.2293 -1.6304 1.1592

Rotational constants (GHz): 0.309, 0.280, 0.170

Fc1ccc(CC[C@@H]([SiH3])Br)cc1, C9H12BrFSi

24
C9H12BrFSi
H 1.2871 -0.5091 3.6912
C -1.4358 -0.7017 -0.8148
H -0.7859 -0.8525 2.3591
C -0.3608 0.7261 0.9678
H 0.1836 -3.2567 -2.0494
F 3.0684 1.2823 3.1758
C -1.5924 0.4874 0.1385
H -1.8252 1.3807 -0.4406
Si -0.0592 -2.0774 -2.9084
H 1.0867 -1.8727 -3.8094
H -1.2963 -2.2831 -3.6827
Br -0.5485 0.9595 -2.9952
C 1.7152 1.9193 1.3658
C 0.5526 1.7229 0.6267
H -2.4451 0.2944 0.7913
C 1.9494 1.1011 2.4540
C 1.0688 0.1019 2.8282
C -0.2813 -0.5792 -1.7963
H -2.3676 -0.8568 -1.3624
H -1.2545 -1.6067 -0.2249
H 2.4273 2.6897 1.1102
H 0.3547 2.3532 -0.2304
H 0.6435 -0.3447 -1.2692
C -0.0849 -0.0778 2.0752

Rotational constants (GHz): 1.042, 0.280, 0.262

N#C[C@@H](Br)CCC(F)(F)F, C5H5BrF3N

15
C5H5BrF3N
Br -2.6643 1.2023 0.0175
C -1.2779 -0.0591 -2.0408
F 2.4505 -0.8101 0.6803
C 0.1077 -0.6070 0.5349
C 0.1721 0.7266 -0.1925
N -1.4166 -0.9156 -2.8053
H 0.0583 -1.4365 -0.1698
H -0.9446 1.9457 -1.5803
C 1.3191 -0.8213 1.3981
H 0.2651 1.5451 0.5192
F 1.2623 -1.9939 2.0331
H 1.0450 0.7496 -0.8473
C -1.0498 0.9977 -1.0616
H -0.7656 -0.6562 1.1831
F 1.4386 0.1327 2.3315

Rotational constants (GHz): 1.475, 0.456, 0.391